Isomers (computed, gas phase, 298.15 K)

C13H21BrN6O3S (±1 kcal/mol)

| isomer | relative enthalpy (kcal/mol) |
| --- | --- |
| CO[C@@]1(OCCBr)CC[C@@H](S)[C@@]1(/C=N/c1cnc[nH]1)N(N)C(N)=O | 0.0 |
| N[C@@H](/C(O)=N/c1nscc1Br)[C@H]1NCC[C@@H]1N(C/C=N\O)CCO | 27.2 |

C6H6ClNS (±0.4 kcal/mol)

| isomer | relative enthalpy (kcal/mol) |
| --- | --- |
| CSc1cccc(Cl)n1 | 0.0 |
| Sc1ncccc1CCl | 1.1 |
| Sc1cccnc1CCl | 1.5 |
| CSc1ccc(Cl)cn1 | 2.7 |
| CSc1cccnc1Cl | 5.4 |
| CSc1cncc(Cl)c1 | 6.2 |
| CSc1cnccc1Cl | 6.7 |
| CSc1ccncc1Cl | 7.5 |
| N=C(Cl)Cc1cccs1 | 8.0 |
| N=C(CCl)c1cccs1 | 9.3 |
| Cl[C@@H]1N[C@H]1c1cccs1 | 29.7 |
| C=C[C@@H](Cl)S/C=C\C#N | 36.2 |

C12H11NO2 (±0.2 kcal/mol)

| isomer | relative enthalpy (kcal/mol) |
| --- | --- |
| C=CO[C@@H](C#N)/C=C\Oc1ccccc1 | 0.0 |
| C=CO[C@@H](C#N)/C=C/Oc1ccccc1 | 0.7 |

C8H14 (±0.18 kcal/mol)

| isomer | relative enthalpy (kcal/mol) |
| --- | --- |
| C1CC[C@@H]2C[C@@H]2CC1 | 0.0 |
| C1CC[C@@H]2C[C@H]2CC1 | 11.6 |

C12H11NO3 (±0.3 kcal/mol)

| isomer | relative enthalpy (kcal/mol) |
| --- | --- |
| O=C1NC(=O)[C@@H](c2ccccc2)[C@@H]1[C@@H]1CO1 | 0.0 |
| O=C1NC(=O)[C@@H](c2ccccc2)[C@@H]1[C@H]1CO1 | 0.6 |
| O=C1NC(=O)[C@@H](c2ccccc2)[C@H]1[C@@H]1CO1 | 1.2 |
| O=C1NC(=O)[C@@H](c2ccccc2)[C@H]1[C@H]1CO1 | 1.9 |

C10H11NOSi (±0.2 kcal/mol)

| isomer | relative enthalpy (kcal/mol) |
| --- | --- |
| N#Cc1ccc(/C=C/OC[SiH3])cc1 | 0.0 |
| N#Cc1ccc(/C=C\OC[SiH3])cc1 | 0.3 |

C10H10BrNO3 (±0.7 kcal/mol)

| isomer | relative enthalpy (kcal/mol) |
| --- | --- |
| CC(=O)NCOC(=O)c1cccc(Br)c1 | 0.0 |
| CC(=O)OCNC(=O)c1cccc(Br)c1 | 0.6 |
| CC(=O)Nc1cccc(C(=O)OCBr)c1 | 4.0 |

C11H12F2O (±0.2 kcal/mol)

| isomer | relative enthalpy (kcal/mol) |
| --- | --- |
| FC(F)/C=C/OCCc1ccccc1 | 0.0 |
| FC(F)/C=C\OCCc1ccccc1 | 1.2 |